# Torsional profiles (computed, gas phase, the rest relaxed at each angle, atoms numbered as in the SMILES, hydrogens last, from a machine-learned potential, ±0.1 kcal/mol)

## F[C@@H](Br)Cc1ccco1

C2-C4-C5-C6 angle (degrees),relative energy (kcal/mol)
-120,0.1
-60,0.7
0,1.3
60,1.4
120,1.1
180,2.9

## O=C/C=C/Cl

O1-C2-C3-C4 angle (degrees),relative energy (kcal/mol)
-120,5.5
-60,5.2
0,1.5
60,5.2
120,5.5
180,0.0

## C#C/N=C/C=C

N3-C4-C5-C6 angle (degrees),relative energy (kcal/mol)
-120,6.2
-60,5.7
0,2.6
60,5.7
120,6.2
180,0.0